Isomers, computed (isolated molecules, 298.15 K):

**C13H21N (±3 kJ/mol)**

isomer	enthalpy above the lowest of these (kJ/mol)
C(=C/[C@H]1C[C@@H]2CCNC[C@@H]2C1)/C1CC1	167
CN(C)CCCCCc1ccccc1	65
C[C@H](CCN(C)C)Cc1ccccc1	59
CN(C)CC(C)(C)Cc1ccccc1	57
NCCCCCCCc1ccccc1	22
CC(C)(C)CCc1cccc(CN)c1	0

**C5H10BFO2 (±0.8 kJ/mol)**

isomer	enthalpy above the lowest of these (kJ/mol)
OB(O)[C@H]1CC[C@H](F)C1	8
OB(O)[C@H]1CC[C@@H](F)C1	0

**C7H5N (±0.8 kJ/mol)**

isomer	enthalpy above the lowest of these (kJ/mol)
C#CC(=C)/C=C\C#N	12
C#CC(=C)/C=C/C#N	0